Electron affinities of radicals, calculated (isolated molecules, 298.15 K, machine-learned potential, ±0.02 eV)

radical	anion	electron affinity (eV)
[C]#CC(CCC(C)=O)(OC)OC	[C-]#CC(CCC(C)=O)(OC)OC	3.548
C#CC(C[CH]C(C)=O)(OC)OC	C#CC(C[CH-]C(C)=O)(OC)OC	1.947
C#CC(CCC([CH2])=O)(OC)OC	C#CC(CCC([CH2-])=O)(OC)OC	2.037